## Geometry and vibrations of OC[C@H]1CCC[C@H](S)N1, C6H13NOS, calculated (gas phase, Å, at the energy minimum)

22
C6H13NOS
O -0.2516 0.3649 3.0100
C -1.1547 0.0308 1.9612
C -0.3346 -0.2752 0.7321
C -1.2166 -0.6742 -0.4399
C -0.3737 -0.8815 -1.6936
C 0.4629 0.3610 -1.9805
C 1.2837 0.7733 -0.7644
S 2.6653 -0.4633 -0.5797
N 0.4226 0.9194 0.3771
H -0.7567 0.6716 3.7634
H -1.7511 -0.8462 2.2275
H -1.8239 0.8683 1.7466
H 0.3393 -1.1101 0.9701
H -1.9456 0.1220 -0.6155
H -1.7664 -1.5839 -0.1926
H -1.0107 -1.1047 -2.5495
H 0.2820 -1.7432 -1.5497
H 1.1209 0.2028 -2.8342
H -0.2000 1.1963 -2.2153
H 1.7702 1.7277 -0.9487
H 3.3029 0.2047 0.3875
H 0.9356 1.2395 1.1880

Vibrational wavenumbers, cm⁻¹: 93, 122, 148, 180, 219, 234, 252, 330, 358, 393, 469, 502, 510, 594, 710, 785, 818, 851, 882, 897, 944, 987, 1006, 1068, 1076, 1093, 1125, 1141, 1158, 1207, 1210, 1261, 1274, 1291, 1301, 1325, 1362, 1372, 1392, 1394, 1412, 1462, 1478, 1489, 1501, 1504, 1515, 2704, 2976, 3012, 3027, 3039, 3044, 3061, 3082, 3090, 3102, 3103, 3539, 3865
Zero-point energy: 120.6 kcal/mol
Entropy at 298.15 K (vibrations below 60 cm^-1 counted as 60): 401.4 J/(mol K)
Rotational constants (GHz): 1.919, 1.032, 0.785